# Calculated electron affinities of radicals (gas phase, 298.15 K, from a machine-learned potential, ±0.5 kcal/mol)

radical                      anion                         electron affinity (kcal/mol)
CS(=O)[C]1C=C1               CS(=O)[C-]1C=C1               23.8
CO[C](N)C(=O)NCCc1ccccc1     CO[C-](N)C(=O)NCCc1ccccc1     25.3
Cc1ccc2cccc(C[NH])c2c1       Cc1ccc2cccc(C[NH-])c2c1       25.5
COC(=O)c1ccc2cc(C[NH])oc2c1  COC(=O)c1ccc2cc(C[NH-])oc2c1  32.3
[CH2]S(=O)C1C=C1             [CH2-]S(=O)C1C=C1             37.8
CC(=O)Nc1[nH]c(N[O])nc1Cl    CC(=O)Nc1[nH]c(N[O-])nc1Cl    38.3
CC(=O)Nc1[nH]c([N]O)nc1Cl    CC(=O)Nc1[nH]c([N-]O)nc1Cl    42.5
COC([NH])C(=O)NCCc1ccccc1    COC([NH-])C(=O)NCCc1ccccc1    44.1
N#C[CH]OC=O                  N#C[CH-]OC=O                  45.3
[CH2]C(=O)CCC(=O)C=CC1CO1    [CH2-]C(=O)CCC(=O)C=CC1CO1    49.0
CC(=O)[CH]CC(=O)C=CC1CO1     CC(=O)[CH-]CC(=O)C=CC1CO1     53.8
[CH2]C(=O)Nc1[nH]c(NO)nc1Cl  [CH2-]C(=O)Nc1[nH]c(NO)nc1Cl  56.0
CC(=O)C[CH]C(=O)C=CC1CO1     CC(=O)C[CH-]C(=O)C=CC1CO1     58.3
CC(=O)[N]c1[nH]c(NO)nc1Cl    CC(=O)[N-]c1[nH]c(NO)nc1Cl    60.5
CC(=O)NC1=C(Cl)N=C(NO)[N]1   CC(=O)Nc1[n-]c(NO)nc1Cl       63.6
COC(N)C(=O)[N]CCc1ccccc1     COC(N)C(=O)[N-]CCc1ccccc1     72.0